# Calculated bonds broken and formed (isolated molecules, 298.15 K, bond dissociation enthalpies in kcal/mol, from a machine-learned potential, ±0.7 kcal/mol)

COS(=O)(=O)c1cccc(Oc2ccccc2)c1 + hydrogen chloride, Cl -> COS(=O)(=O)c1cc(Oc2ccccc2)ccc1Cl + hydrogen, [H][H]; broken C-H in COS(=O)(=O)c1cccc(Oc2ccccc2)c1 115.7, Cl-H in hydrogen chloride, Cl 103.0; formed C-Cl in COS(=O)(=O)c1cc(Oc2ccccc2)ccc1Cl 95.2, H-H in hydrogen, [H][H] 104.1; ΔH 218.7 - 199.3 = 19.4 kcal/mol